**Conformers of O=S(=O)(N[C@H]1C[C@H]2SCOC[C@H]2N1)c1ccccc1 (calculated, isolated molecules, atoms numbered as in the SMILES, hydrogens last, ±0.4 kJ/mol)**

conformer	shape	ΔE (kJ/mol)
1	O1-S2-N4-C5 49°; S2-N4-C5-C6 95°; O1-S2-C14-C15 -16°; C6 on C7 equatorial; N13 on C12 axial	0.00
2	O1-S2-N4-C5 36°; S2-N4-C5-C6 171°; O1-S2-C14-C15 -11°; C6 on C7 equatorial; N13 on C12 axial	5.01
3	O1-S2-N4-C5 -174°; S2-N4-C5-C6 173°; O1-S2-C14-C15 -158°; C6 on C7 axial; N13 on C12 equatorial; hydrogen bond N13-H···O3 2.16 Å	8.91
4	O1-S2-N4-C5 -34°; S2-N4-C5-C6 177°; O1-S2-C14-C15 -163°	13.76